Bond strengths, computed (gas phase, 298.15 K, some bonds left out, ±0.4 kcal/mol)

CN(C)C1CCNN1C

bond,radicals formed,bond dissociation enthalpy (kcal/mol)
C-H,CN(C)C1[CH]CNN1C + [H] (hydrogen atom),97.8
C-H,CN(C)C1C[CH]NN1C + [H] (hydrogen atom),93.1
C-H,[CH2]N1NCCC1N(C)C + [H] (hydrogen atom),92.9
C-H,[CH2]N(C)C1CCNN1C + [H] (hydrogen atom),92.5
C-H,CN(C)[C]1CCNN1C + [H] (hydrogen atom),90.7
C-N,[CH3] (methyl radical) + C[N]C1CCNN1C,79.0
N-H,CN(C)C1CC[N]N1C + [H] (hydrogen atom),75.8
C-N,C[N]C + CN1[CH]CCN1,75.3
C-N,CN(C)C1CCN[N]1 + [CH3] (methyl radical),62.8

N#CCNCO

bond,radicals formed,bond dissociation enthalpy (kcal/mol)
C-C,[C]#N + [CH2]NCO,111.1
O-H,N#CCNC[O] + [H] (hydrogen atom),106.1
N-H,N#CC[N]CO + [H] (hydrogen atom),99.1
C-H,N#CCN[CH]O + [H] (hydrogen atom),94.9
C-O,[CH2]NCC#N + [OH] (hydroxyl radical),92.8
C-N,N#CC[NH] + [CH2]O,86.9
C-H,N#C[CH]NCO + [H] (hydrogen atom),84.3
C-N,[CH2]C#N + [NH]CO,75.3

CCOC1(F)CC1

bond,radicals formed,bond dissociation enthalpy (kcal/mol)
C-F,CCO[C]1CC1 + [F] (fluorine atom),121.6
C-H,CCOC1(F)[CH]C1 + [H] (hydrogen atom),109.7
C-O,CC[O] + F[C]1CC1,100.6
C-H,C[CH]OC1(F)CC1 + [H] (hydrogen atom),97.0
C-C,[CH3] (methyl radical) + [CH2]OC1(F)CC1,89.7

ClC1CCN(Cl)C1

bond,radicals formed,bond dissociation enthalpy (kcal/mol)
C-H,ClC1[CH]CN(Cl)C1 + [H] (hydrogen atom),97.9
C-H,Cl[C]1CCN(Cl)C1 + [H] (hydrogen atom),96.0
C-Cl,[Cl] (chlorine atom) + ClN1C[CH]CC1,82.2
Cl-N,ClC1CC[N]C1 + [Cl] (chlorine atom),54.2

COC(=O)CCC=O

bond,radicals formed,bond dissociation enthalpy (kcal/mol)
C-O,C[O] (methoxy radical) + O=[C]CCC=O,101.3
C-H,[CH2]OC(=O)CCC=O + [H] (hydrogen atom),99.7
C-H,COC(=O)[CH]CC=O + [H] (hydrogen atom),95.5
C-C,CO[C]=O + [CH2]CC=O,94.6
C-H,COC(=O)C[CH]C=O + [H] (hydrogen atom),92.2
C-H,COC(=O)CC[C]=O + [H] (hydrogen atom),90.2
C-O,[CH3] (methyl radical) + [O]C(=O)CCC=O,88.7
C-C,[CH2]CC(=O)OC + [CH]=O (formyl radical),84.8
C-C,[CH2]C(=O)OC + [CH2]C=O,80.4

NC1CC(S)OC1=O

bond,radicals formed,bond dissociation enthalpy (kcal/mol)
N-H,[NH]C1CC(S)OC1=O + [H] (hydrogen atom),100.7
C-H,NC1[CH]C(S)OC1=O + [H] (hydrogen atom),99.8
C-H,NC1C[C](S)OC1=O + [H] (hydrogen atom),94.1
S-H,NC1CC([S])OC1=O + [H] (hydrogen atom),88.4
C-N,[NH2] (amino radical) + O=C1[CH]CC(S)O1,81.7
C-H,N[C]1CC(S)OC1=O + [H] (hydrogen atom),81.0
C-S,NC1C[CH]OC1=O + [SH] (sulfanyl radical),73.0